Calculated reaction energies (isolated molecules, 298.15 K, ±0.6 kcal/mol)

reaction: type | reaction enthalpy (kcal/mol)
NCC1CCN(N)C1 + chlorine, ClCl → NCC1CC(Cl)N(N)C1 + hydrogen chloride, Cl: chlorination of a saturated carbon | -37.4
NCC1CCN(N)C1 + methane, C → CC1CCN(N)C1 + methylamine, CN: exchange of groups with methane | 4.9
NCC1CCN(N)C1 + chlorine, ClCl → NCC1CCN(N)C1Cl + hydrogen chloride, Cl: chlorination of a saturated carbon | -37.7